Bond strengths of C=C(C1CCC1)C1CO1, computed (isolated molecules, 298.15 K, ±2 kJ/mol)

| bond | radicals formed | bond dissociation enthalpy (kJ/mol) |
| --- | --- | --- |
| C-H | C=C([C]1CCC1)C1CO1 + hydrogen atom, [H] | 356 |
| C-H | C=C([C]1CO1)C1CCC1 + hydrogen atom, [H] | 396 |
| C-H | C=C(C1[CH]CC1)C1CO1 + hydrogen atom, [H] | 421 |
| C-H | C=C(C1C[CH]C1)C1CO1 + hydrogen atom, [H] | 421 |
| C-C | C=[C]C1CO1 + [CH]1CCC1 | 422 |
| C-C | C=[C]C1CCC1 + [CH]1CO1 | 437 |
| C-H | C=C(C1CCC1)C1[CH]O1 + hydrogen atom, [H] | 437 |
| C-H | [CH]=C(C1CCC1)C1CO1 + hydrogen atom, [H] | 471 |